Deprotonation enthalpies, calculated (gas phase, 298.15 K, machine-learned potential, ±0.5 kcal/mol):

CC1CC(C(N)=O)Cc2ncnnc21

ion formed: atom, deprotonation enthalpy (kcal/mol)
CC1CC(C([NH-])=O)Cc2ncnnc21: N, 348.1
CC1C[C-](C(N)=O)Cc2ncnnc21: C, 361.6

CC1CC(C=NO)C1

CC1CC(C=N[O-])C1: O, 363.1